# Computed enthalpies of homolysis of C1=CC=CC(c2cccs2)C=C1 (gas phase, 298.15 K, ±0.02 eV)

bond: radicals formed | enthalpy of homolysis (eV)
C-H: [c]1ccc(C2C=CC=CC=C2)s1 + hydrogen atom, [H] | 5.096
C-H: [c]1ccsc1C1C=CC=CC=C1 + hydrogen atom, [H] | 5.008
C-H: [c]1csc(C2C=CC=CC=C2)c1 + hydrogen atom, [H] | 5.003
C-H: [C]1=CC=CC=CC1c1cccs1 + hydrogen atom, [H] | 4.777
C-H: [C]1=CC=CC(c2cccs2)C=C1 + hydrogen atom, [H] | 4.695
C-H: [C]1=CC(c2cccs2)C=CC=C1 + hydrogen atom, [H] | 4.656
C-C: [CH]1C=CC=CC=C1 + [c]1cccs1 | 3.550
C-H: C1=CC=C[C](c2cccs2)C=C1 + hydrogen atom, [H] | 3.030